**Molecules in contact, calculated (gas phase, best geometry found, against the relaxed molecules far apart, from a machine-learned potential, ±0.1 kcal/mol)**

pair,binding energy (kcal/mol),closest contact
[C-]#N with c1ccncc1,12.3,N···H 2.27 Å
C=CC[C@@H]1CS1 with CCO,5.1,H···H 2.31 Å
N[C@@H](F)C(=O)O with FC(F)F,1.6,H···F 2.31 Å
ClCCCBr with CCO,4.8,Cl···H 2.46 Å
OCCCCS with CN,7.7,H···N 1.93 Å
OCCC[SiH3] with CN,7.5,H···N 1.91 Å